# Computed geometry (gas phase, Å, at the energy minimum)

## CC(=O)N[C@@H]1CC[C@@H]1C(=O)O, C7H11NO3

Rotational constants (GHz): 1.835, 0.698, 0.589

22
CC(=O)N[C@@H]1CC[C@@H]1C(=O)O
C 0.540 1.120 -1.672
O -0.819 -0.147 2.854
C 1.557 -0.241 3.067
H -1.356 1.696 -0.909
H 1.305 -0.300 0.523
H -1.620 -0.152 0.687
C -0.736 -0.259 0.062
H 1.363 2.325 -2.831
H -1.571 -2.214 -0.696
H 2.436 -0.237 2.426
H -2.570 -0.224 -1.873
N 0.391 -0.283 0.941
C 0.261 -0.216 2.294
H 1.570 -1.133 3.689
H -1.199 -0.381 -2.988
O 1.565 0.498 -1.516
C -0.928 -1.383 -0.975
H 0.033 -1.758 -1.319
C -1.490 -0.320 -1.943
C -0.794 0.783 -1.084
H 1.583 0.623 3.725
O 0.478 2.206 -2.463

## CC(=O)NCC=C=CB(O)O, C6H10BNO3

Rotational constants (GHz): 1.573, 0.775, 0.620

21
CC(=O)NCC=C=CB(O)O
H 0.876 -2.758 1.578
N 0.978 -1.598 -0.124
C 0.902 -1.702 1.315
H 2.236 -0.190 -2.612
H 1.814 -1.276 1.732
C 1.243 -0.393 -2.218
H -0.376 -0.997 2.990
H 0.553 -2.311 -0.687
O 1.695 0.535 -0.062
C -1.138 -0.294 1.197
C -1.923 0.464 0.471
O -2.637 2.787 -0.107
H 0.866 -1.317 -2.650
C -0.282 -0.977 1.910
B -1.583 1.969 0.184
O -0.333 2.486 0.197
H 0.386 1.842 0.280
H 0.595 0.433 -2.505
H -2.857 0.046 0.107
H -2.335 3.682 -0.279
C 1.322 -0.432 -0.716

## c1coc(-c2ccc(-c3cccs3)s2)c1, C12H8OS2

Rotational constants (GHz): 2.032, 0.212, 0.193

23
c1coc(-c2ccc(-c3cccs3)s2)c1
C -1.072 0.038 1.443
H -5.378 -2.838 -0.781
H 2.960 1.085 -1.648
C 0.114 0.788 1.633
H -1.833 -0.091 2.199
C -2.206 -1.364 -0.356
C 3.082 1.525 -0.673
S -3.791 -1.354 0.323
C 4.172 2.323 -0.206
C 3.877 2.649 1.075
H -1.235 -2.383 -1.992
S 0.234 -0.140 -0.751
H -3.524 -3.582 -2.487
C -1.154 -0.534 0.199
C -3.375 -2.870 -1.691
C 2.206 1.430 0.366
C 0.930 0.780 0.530
C -4.356 -2.501 -0.816
H 5.053 2.612 -0.751
H 4.385 3.223 1.827
C -2.141 -2.219 -1.427
H 0.371 1.310 2.542
O 2.683 2.114 1.444